## Computed electron affinities of radicals (gas phase, 298.15 K, ±0.5 kcal/mol)

radical: anion; electron affinity (kcal/mol)
- [NH]Cc1ccc2ccc(CN)cc2n1: [NH-]Cc1ccc2ccc(CN)cc2n1; 30.3
- [NH]Cc1ccc2ccc(CN)nc2c1: [NH-]Cc1ccc2ccc(CN)nc2c1; 30.4
- [NH]c1ccccc1CN: [NH-]c1ccccc1CN; 42.9
- [CH2]C(=O)CC(=O)C=CCC(=O)O: [CH2-]C(=O)CC(=O)C=CCC(=O)O; 60.7
- CC(=O)CC(=O)C=C[CH]C(=O)O: CC(=O)CC(=O)C=C[CH-]C(=O)O; 65.0
- CC(=O)[CH]C(=O)C=CCC(=O)O: CC(=O)[CH-]C(=O)C=CCC(=O)O; 86.4
- CC(=O)CC(=O)C=CCC([O])=O: CC(=O)CC(=O)C=CCC(=O)[O-]; 92.3